## Calculated bond dissociation enthalpy by substituent (gas phase, 298.15 K, from a machine-learned potential, ±2 kJ/mol)

| substituent | molecule | product | bond dissociation enthalpy (kJ/mol) |
| --- | --- | --- | --- |
| carboxymethyl | COCC(CC(=O)O)N=O | [CH2]OC + O=N[CH]CC(=O)O | 234.6 |
| dimethylphosphino | COCC(N=O)P(C)C | [CH2]OC + CP(C)[CH]N=O | 229.2 |
| 4-aminophenyl | COCC(N=O)c1ccc(N)cc1 | [CH2]OC + Nc1ccc([CH]N=O)cc1 | 215.7 |
| nitro | COCC(N=O)[N+](=O)[O-] | [CH2]OC + O=N[CH][N+](=O)[O-] | 240.2 |
| dihydroxyboryl | COCC(N=O)B(O)O | [CH2]OC + O=N[CH]B(O)O | 215.8 |